Computed deprotonation enthalpy by substituent (gas phase, 298.15 K, from a machine-learned potential, ±0.02 eV)

{"substituent": "methylsulfonyl", "molecule": "CS(=O)(=O)C(N)C(=O)NCc1ccccc1", "product": "CS(=O)(=O)C(N)C(=O)[N-]Cc1ccccc1", "deprotonation_enthalpy_ev": 14.786}
{"substituent": "fluoro", "molecule": "NC(F)C(=O)NCc1ccccc1", "product": "NC(F)C(=O)[N-]Cc1ccccc1", "deprotonation_enthalpy_ev": 15.100}
{"substituent": "mercapto", "molecule": "NC(S)C(=O)NCc1ccccc1", "product": "NC(S)C(=O)[N-]Cc1ccccc1", "deprotonation_enthalpy_ev": 15.103}
{"substituent": "aminomethyl", "molecule": "NCC(N)C(=O)NCc1ccccc1", "product": "NCC(N)C(=O)[N-]Cc1ccccc1", "deprotonation_enthalpy_ev": 15.240}
{"substituent": "H", "molecule": "NCC(=O)NCc1ccccc1", "product": "NCC(=O)[N-]Cc1ccccc1", "deprotonation_enthalpy_ev": 15.330}